**Calculated reaction thermochemistry (gas phase, 298.15 K, ±0.03 eV)**

| reaction | type | heat of reaction (eV) |
| --- | --- | --- |
| Nc1cnc(O)c(Cl)n1 + hydrogen chloride (Cl) = Nc1cnc(O)cn1 + chlorine (ClCl) | reverse of the chlorination of the aromatic ring | 1.253 |
| Nc1ncc(O)nc1[N+](=O)[O-] + water (O) = Nc1cnc(O)cn1 + nitric acid (O[N+](=O)[O-]) | reverse of the nitration of the aromatic ring with nitric acid | 1.296 |
| C=Cc1ccc(CO)s1 = C=Cc1ccc(C=O)s1 + hydrogen ([H][H]) | reverse of the hydrogenation of the C=O bond | 0.577 |
| O=Cc1ccc(CCBr)s1 = C=Cc1ccc(C=O)s1 + hydrogen bromide (Br) | reverse of the addition of hydrogen bromide to the C=C bond | 0.588 |
| CSC1(Cl)CCC(S)C1 + hydrogen chloride (Cl) = CSC1CCC(S)C1 + chlorine (ClCl) | reverse of the chlorination of a saturated carbon | 1.366 |
| CS(=O)C1CCC(S)C1 + water (O) = CSC1CCC(S)C1 + hydrogen peroxide (OO) | reverse of the oxidation of the sulfur atom with hydrogen peroxide | 2.379 |
| FC(F)(Cl)n1cncn1 + hydrogen chloride (Cl) = FC(F)n1cncn1 + chlorine (ClCl) | reverse of the chlorination of a saturated carbon | 1.046 |
| O=[N+]([O-])c1ncnn1C(F)F + water (O) = FC(F)n1cncn1 + nitric acid (O[N+](=O)[O-]) | reverse of the nitration of the aromatic ring with nitric acid | 0.698 |